Reaction energies, computed (isolated molecules, 298.15 K, ±3 kJ/mol)

reaction: heat of reaction (kJ/mol), Gibbs energy of reaction (kJ/mol), log10 K
O=C1CC(=O)N(CCO)C(=O)N1 + C → CCN1C(=O)CC(=O)NC1=O + CO: 26.0, 15.2, -2.7